Computed deprotonation enthalpies (gas phase, 298.15 K, ±0.02 eV)

NC(C(=O)NCBr)C(F)(F)F:

| ion formed | atom | deprotonation enthalpy (eV) |
| --- | --- | --- |
| NC(C(=O)[N-]CBr)C(F)(F)F | N | 14.576 |
| N[C-](C(=O)NCBr)C(F)(F)F | C | 14.961 |

O=CCOC(=O)CCc1ccccc1:

| ion formed | atom | deprotonation enthalpy (eV) |
| --- | --- | --- |
| O=C[CH-]OC(=O)CCc1ccccc1 | C | 15.257 |
| O=CCOC(=O)[CH-]Cc1ccccc1 | C | 15.466 |

CC(=O)NCC(O)C(O)C(C)=O:

| ion formed | atom | deprotonation enthalpy (eV) |
| --- | --- | --- |
| CC(=O)[N-]CC(O)C(O)C(C)=O | N | 14.967 |
| [CH2-]C(=O)C(O)C(O)CNC(C)=O | C | 15.008 |
| CC(=O)NCC([O-])C(O)C(C)=O | O | 15.065 |
| CC(=O)NCC(O)C([O-])C(C)=O | O | 15.207 |
| CC(=O)NCC(O)[C-](O)C(C)=O | C | 15.252 |
| [CH2-]C(=O)NCC(O)C(O)C(C)=O | C | 15.520 |

CCC(N)C(=O)NC[N+](=O)[O-]:

| ion formed | atom | deprotonation enthalpy (eV) |
| --- | --- | --- |
| CCC(N)C(=O)[N-]C[N+](=O)[O-] | N | 14.860 |
| CCC(N)C(=O)N[CH-][N+](=O)[O-] | C | 14.948 |
| CC[C-](N)C(=O)NC[N+](=O)[O-] | C | 15.745 |